Bonds broken and formed, computed (gas phase, 298.15 K, bond dissociation enthalpies in kJ/mol, ±2 kJ/mol)

CC(=O)NCOc1cccc(C(F)(F)F)c1 + S (hydrogen sulfide) → FC(F)(F)c1cccc(S)c1 + CC(=O)NCO
Broken: C-O in CC(=O)NCOc1cccc(C(F)(F)F)c1 430, S-H in S (hydrogen sulfide) 380
Formed: C-S in FC(F)(F)c1cccc(S)c1 368, O-H in CC(=O)NCO 451
ΔH = 810 - 819 = -9 kJ/mol

C#Cc1cncc(C(C)=O)c1 + O (water) → C#Cc1cncc(C(=O)O)c1 + C (methane)
Broken: C-C in C#Cc1cncc(C(C)=O)c1 360, O-H in O (water) 496
Formed: C-O in C#Cc1cncc(C(=O)O)c1 461, C-H in C (methane) 438
ΔH = 856 - 899 = -43 kJ/mol

O=C1CCCN1c1ccccc1 + CCl (chloromethane) → C (methane) + O=C1CCCN1c1cccc(Cl)c1
Broken: H-C in O=C1CCCN1c1ccccc1 471, C-Cl in CCl (chloromethane) 350
Formed: H-C in C (methane) 438, C-Cl in O=C1CCCN1c1cccc(Cl)c1 405
ΔH = 821 - 843 = -22 kJ/mol